Enthalpies of homolysis of ClC=Cc1ccccc1, computed (isolated molecules, 298.15 K, ±2 kJ/mol)

bond: radicals formed; enthalpy of homolysis (kJ/mol)
- C-Cl: [Cl] (chlorine atom) + [CH]=Cc1ccccc1; 395
- C-H: ClC=[C]c1ccccc1 + [H] (hydrogen atom); 434
- C-H: Cl[C]=Cc1ccccc1 + [H] (hydrogen atom); 454
- C-H: ClC=Cc1[c]cccc1 + [H] (hydrogen atom); 469
- C-H: ClC=Cc1c[c]ccc1 + [H] (hydrogen atom); 472
- C-H: ClC=Cc1cc[c]cc1 + [H] (hydrogen atom); 473
- C-C: [CH]=CCl + [c]1ccccc1 (phenyl radical); 489